**Calculated geometry and vibrations of C=C[C@@H](C)O/C=C\OC, C7H12O2 (gas phase, Å, at the energy minimum)**

21
C=C[C@@H](C)O/C=C\OC
C 0.1019 -3.1503 -0.1780
C -0.6441 -2.0478 -0.1608
C -0.2351 -0.7514 -0.7893
C -1.1919 -0.3259 -1.8820
O -0.2521 0.3049 0.1786
C 0.7271 0.2012 1.1306
C 1.2151 1.2189 1.8481
O 0.9407 2.5456 1.8101
C 0.2732 3.0430 0.6585
H -0.2403 -4.0715 0.2700
H 1.0749 -3.1585 -0.6524
H -1.6153 -2.0461 0.3225
H 0.7796 -0.8460 -1.1902
H -2.1967 -0.2196 -1.4748
H -0.8833 0.6309 -2.2986
H -1.2125 -1.0715 -2.6744
H 1.0916 -0.7941 1.3472
H 1.9316 0.9849 2.6203
H 0.2635 4.1228 0.7685
H -0.7432 2.6630 0.5922
H 0.8155 2.7678 -0.2461

Vibrational wavenumbers, cm⁻¹: 22, 50, 77, 94, 163, 223, 233, 244, 306, 332, 356, 424, 529, 538, 697, 753, 788, 868, 891, 908, 950, 966, 996, 1021, 1068, 1124, 1160, 1183, 1202, 1210, 1233, 1312, 1343, 1350, 1361, 1413, 1426, 1464, 1488, 1493, 1502, 1505, 1511, 1693, 1733, 3015, 3042, 3047, 3124, 3129, 3137, 3142, 3155, 3156, 3182, 3221, 3238
Zero-point energy: 4.884 eV
Entropy at 298.15 K (vibrations below 60 cm^-1 counted as 60): 428.9 J/(mol K)
Rotational constants (GHz): 3.098, 0.862, 0.700